Vibrations (computed, gas phase, harmonic)

**CP(C)[C@@H]1[C@@H]2[C@H](CCC[C@@]2(C=O)P(C)C)NN1CCC(N)=O, C15H29N3O2P2**

Vibrational wavenumbers, cm⁻¹: 23, 32, 47, 54, 62, 96, 99, 106, 115, 119, 133, 151, 190, 192, 195, 204, 215, 229, 240, 247, 252, 259, 272, 283, 290, 296, 303, 330, 344, 357, 366, 398, 411, 433, 448, 491, 537, 539, 564, 611, 652, 681, 688, 690, 718, 728, 729, 733, 771, 808, 816, 828, 834, 836, 870, 879, 883, 902, 905, 911, 916, 932, 951, 967, 971, 994, 1011, 1020, 1034, 1055, 1058, 1081, 1112, 1129, 1136, 1145, 1155, 1173, 1186, 1213, 1233, 1236, 1252, 1274, 1299, 1302, 1307, 1316, 1322, 1327, 1330, 1332, 1339, 1369, 1373, 1380, 1389, 1400, 1406, 1415, 1431, 1463, 1465, 1466, 1468, 1475, 1479, 1480, 1483, 1487, 1488, 1489, 1496, 1500, 1506, 1628, 1738, 1763, 2927, 2965, 2986, 2999, 3015, 3018, 3021, 3023, 3026, 3028, 3032, 3043, 3072, 3084, 3091, 3094, 3112, 3113, 3114, 3116, 3117, 3122, 3124, 3130, 3136, 3140, 3446, 3599, 3739
Zero-point energy: 274.4 kcal/mol
Entropy at 298.15 K (vibrations below 60 cm^-1 counted as 60): 699.9 J/(mol K)
Rotational constants (GHz): 0.404, 0.169, 0.143

**CP(C)[C@@H]1[C@H]2[C@@H](CCC[C@@]2(C=O)P(C)C)NN1CCC(N)=O, C15H29N3O2P2**

Vibrational wavenumbers, cm⁻¹: 22, 38, 43, 69, 76, 80, 85, 96, 120, 129, 136, 154, 170, 204, 214, 223, 233, 241, 243, 253, 258, 269, 280, 290, 299, 311, 328, 353, 365, 388, 398, 409, 420, 432, 470, 483, 511, 536, 551, 585, 623, 677, 690, 696, 705, 707, 709, 720, 733, 802, 830, 836, 844, 853, 871, 880, 887, 888, 906, 919, 924, 933, 957, 969, 976, 980, 1011, 1026, 1044, 1061, 1077, 1091, 1100, 1120, 1126, 1137, 1153, 1162, 1189, 1199, 1219, 1237, 1267, 1282, 1286, 1298, 1303, 1313, 1313, 1320, 1330, 1347, 1350, 1366, 1371, 1379, 1383, 1394, 1415, 1418, 1419, 1454, 1464, 1471, 1471, 1473, 1475, 1479, 1482, 1482, 1489, 1489, 1492, 1499, 1508, 1636, 1749, 1769, 2914, 2952, 2958, 3004, 3022, 3023, 3028, 3029, 3031, 3032, 3034, 3035, 3050, 3075, 3081, 3087, 3110, 3111, 3114, 3115, 3122, 3127, 3133, 3137, 3142, 3157, 3504, 3589, 3717
Zero-point energy: 274.6 kcal/mol
Entropy at 298.15 K (vibrations below 60 cm^-1 counted as 60): 693.8 J/(mol K)
Rotational constants (GHz): 0.384, 0.174, 0.147

**CP(C)[C@@H]1[C@H]2[C@@H](CCC[C@]2(C=O)P(C)C)NN1CCC(N)=O, C15H29N3O2P2**

Vibrational wavenumbers, cm⁻¹: 18, 37, 47, 57, 62, 77, 101, 108, 121, 129, 133, 168, 182, 190, 203, 204, 220, 227, 235, 250, 253, 261, 266, 273, 295, 299, 314, 335, 340, 349, 360, 410, 417, 420, 446, 480, 521, 543, 618, 645, 662, 687, 696, 702, 720, 723, 732, 740, 752, 800, 808, 820, 829, 834, 873, 874, 883, 889, 901, 908, 917, 931, 932, 943, 967, 970, 987, 1030, 1037, 1057, 1074, 1092, 1108, 1113, 1123, 1142, 1146, 1155, 1178, 1212, 1230, 1240, 1267, 1273, 1294, 1305, 1308, 1319, 1321, 1331, 1336, 1345, 1347, 1368, 1379, 1380, 1383, 1401, 1405, 1414, 1432, 1457, 1459, 1462, 1466, 1466, 1477, 1478, 1479, 1482, 1487, 1488, 1495, 1504, 1505, 1611, 1732, 1762, 2965, 2969, 2992, 3004, 3019, 3028, 3029, 3032, 3032, 3034, 3039, 3040, 3049, 3084, 3091, 3113, 3114, 3116, 3116, 3120, 3120, 3121, 3126, 3127, 3135, 3138, 3518, 3526, 3708
Zero-point energy: 274.4 kcal/mol
Entropy at 298.15 K (vibrations below 60 cm^-1 counted as 60): 699.8 J/(mol K)
Rotational constants (GHz): 0.390, 0.159, 0.151

**CP(C)[C@@H]1[C@@H]2CCC[C@H](B(O)O)[C@@H]2S[C@]1(S)C#N, C11H19BNO2PS2**

Vibrational wavenumbers, cm⁻¹: 22, 24, 51, 56, 77, 110, 130, 135, 152, 159, 189, 197, 212, 221, 242, 251, 254, 264, 279, 308, 312, 324, 346, 391, 446, 466, 491, 500, 508, 534, 581, 585, 602, 666, 683, 688, 707, 727, 736, 805, 831, 839, 850, 875, 884, 902, 918, 922, 951, 967, 971, 979, 1024, 1031, 1038, 1066, 1087, 1105, 1118, 1138, 1156, 1189, 1210, 1226, 1261, 1288, 1305, 1318, 1323, 1332, 1334, 1344, 1360, 1375, 1388, 1404, 1411, 1437, 1464, 1467, 1475, 1481, 1484, 1493, 1501, 2270, 2700, 2989, 3000, 3010, 3016, 3021, 3024, 3026, 3042, 3060, 3061, 3081, 3088, 3109, 3110, 3126, 3138, 3854, 3879
Zero-point energy: 185.2 kcal/mol
Entropy at 298.15 K (vibrations below 60 cm^-1 counted as 60): 612.2 J/(mol K)
Rotational constants (GHz): 0.509, 0.231, 0.201

**CP(C)[C@@H]1[C@@H]2COCC[C@H]2[C@H]1[C@](O)(OCc1ncco1)S(C)(=O)=O, C15H24NO6PS**

Vibrational wavenumbers, cm⁻¹: 21, 26, 33, 42, 56, 67, 74, 93, 107, 112, 123, 155, 189, 196, 205, 212, 217, 232, 233, 247, 248, 263, 276, 295, 304, 317, 326, 333, 340, 391, 435, 444, 465, 484, 500, 530, 542, 585, 623, 625, 690, 704, 716, 730, 737, 761, 770, 790, 827, 829, 840, 867, 878, 885, 900, 915, 927, 932, 946, 961, 963, 968, 970, 982, 994, 1011, 1016, 1031, 1066, 1102, 1109, 1124, 1136, 1144, 1150, 1164, 1165, 1167, 1191, 1203, 1221, 1237, 1244, 1253, 1272, 1289, 1294, 1302, 1318, 1322, 1335, 1337, 1341, 1345, 1359, 1372, 1378, 1395, 1398, 1415, 1423, 1430, 1459, 1465, 1467, 1470, 1476, 1480, 1489, 1502, 1511, 1512, 1562, 1638, 2986, 2991, 3010, 3023, 3027, 3043, 3043, 3061, 3072, 3077, 3089, 3097, 3101, 3111, 3111, 3113, 3126, 3136, 3138, 3164, 3185, 3279, 3308, 3711
Zero-point energy: 245.2 kcal/mol
Entropy at 298.15 K (vibrations below 60 cm^-1 counted as 60): 700.9 J/(mol K)
Rotational constants (GHz): 0.299, 0.150, 0.114

**CP(C)[C@@H]1[C@H]2COCC[C@@H]2[C@@H]1[C@](O)(OCc1ncco1)S(C)(=O)=O, C15H24NO6PS**

Vibrational wavenumbers, cm⁻¹: 30, 40, 42, 48, 68, 76, 87, 102, 117, 122, 129, 153, 178, 190, 202, 208, 218, 223, 246, 254, 264, 271, 295, 301, 309, 326, 338, 354, 358, 374, 439, 472, 476, 502, 520, 526, 551, 576, 593, 625, 675, 699, 715, 733, 747, 766, 770, 786, 817, 831, 835, 869, 876, 878, 904, 920, 929, 941, 947, 960, 965, 968, 979, 989, 996, 1020, 1027, 1039, 1075, 1091, 1107, 1112, 1127, 1142, 1148, 1162, 1166, 1170, 1182, 1192, 1214, 1237, 1251, 1265, 1273, 1288, 1298, 1307, 1318, 1324, 1335, 1342, 1347, 1360, 1366, 1382, 1385, 1397, 1411, 1424, 1430, 1435, 1452, 1465, 1469, 1471, 1476, 1486, 1488, 1501, 1510, 1525, 1562, 1634, 2976, 2979, 2989, 3024, 3026, 3027, 3044, 3066, 3067, 3069, 3100, 3103, 3110, 3113, 3114, 3126, 3127, 3134, 3145, 3172, 3192, 3278, 3308, 3566
Zero-point energy: 245.5 kcal/mol
Entropy at 298.15 K (vibrations below 60 cm^-1 counted as 60): 691.9 J/(mol K)
Rotational constants (GHz): 0.316, 0.162, 0.117